## Bonds broken and formed, computed (isolated molecules, 298.15 K, bond dissociation enthalpies in kcal/mol, ±0.5 kcal/mol)

N#CCOC(=O)C(O)F + methane (C) -> CC(O)F + N#CCOC=O; broken C-C in N#CCOC(=O)C(O)F 90.9, C-H in methane (C) 104.7; formed C-C in CC(O)F 93.2, C-H in N#CCOC=O 100.6; ΔH 195.6 - 193.8 = 1.8 kcal/mol